Tautomers, computed (gas phase, 298.15 K, machine-learned potential, ±0.4 kcal/mol)

tautomer A	tautomer B	ΔH (A to B) (kcal/mol)	ΔG (A to B) (kcal/mol)
COC(=N)CC(=O)O	COC(=N)C=C(O)O	9.9	11.2
COC(=N)CC(=O)O	COC(N)=CC(=O)O	-2.4	-1.7